Computed bond dissociation enthalpies (isolated molecules, 298.15 K, some bonds left out, machine-learned potential, ±2 kJ/mol):

**O=[N+]([O-])Cc1nnc(B(O)O)[nH]1**

bond  radicals formed                          bond dissociation enthalpy (kJ/mol)
C-H   O=[N+]([O-])[CH]c1nnc(B(O)O)[nH]1 + [H]  361.6
N-H   O=[N+]([O-])CC1=NN=C(B(O)O)[N]1 + [H]    458.6
C-C   [CH2][N+](=O)[O-] + OB(O)c1nn[c][nH]1    458.8
O-H   [O]B(O)c1nnc(C[N+](=O)[O-])[nH]1 + [H]   499.1
C-B   O=[N+]([O-])Cc1nn[c][nH]1 + O[B]O        546.3
B-O   O=[N+]([O-])Cc1nnc([B]O)[nH]1 + [OH]     639.3

**CCCC[N+](C)(C)[O-]**

bond  radicals formed                bond dissociation enthalpy (kJ/mol)
C-C   [CH2]C + [CH2]C[N+](C)(C)[O-]  369.6
C-C   [CH3] + [CH2]CC[N+](C)(C)[O-]  373.2
C-C   [CH2]CC + [CH2][N+](C)(C)[O-]  377.1
C-H   CC[CH]C[N+](C)(C)[O-] + [H]    410.3
C-H   C[CH]CC[N+](C)(C)[O-] + [H]    412.2
C-H   CCC[CH][N+](C)(C)[O-] + [H]    418.6
C-H   [CH2]CCC[N+](C)(C)[O-] + [H]   424.0
C-H   [CH2][N+](C)([O-])CCCC + [H]   425.3

**C#Cc1ccccc1-c1ccccc1**

bond  radicals formed               bond dissociation enthalpy (kJ/mol)
C-H   C#Cc1ccccc1-c1c[c]ccc1 + [H]  471.1
C-H   C#Cc1ccccc1-c1[c]cccc1 + [H]  471.6
C-H   C#Cc1cc[c]cc1-c1ccccc1 + [H]  472.2
C-H   C#Cc1ccccc1-c1cc[c]cc1 + [H]  472.2
C-H   C#Cc1ccc[c]c1-c1ccccc1 + [H]  472.8
C-H   C#Cc1c[c]ccc1-c1ccccc1 + [H]  473.4
C-H   C#Cc1[c]cccc1-c1ccccc1 + [H]  476.0
C-C   C#Cc1[c]cccc1 + [c]1ccccc1    494.3
C-H   [C]#Cc1ccccc1-c1ccccc1 + [H]  545.0
C-C   [C]#C + [c]1ccccc1-c1ccccc1   579.6

**CC(=O)COC(C)=S**

bond  radicals formed           bond dissociation enthalpy (kJ/mol)
C-O   [CH2]C(C)=O + CC([O])=S   238.0
C-C   C[C]=O + [CH2]OC(C)=S     340.3
C-C   [CH3] + CC(=S)OC[C]=O     358.7
C-H   CC(=O)[CH]OC(C)=S + [H]   377.2
C-C   CC(=O)CO[C]=S + [CH3]     382.9
C-H   [CH2]C(=S)OCC(C)=O + [H]  382.9
C-O   CC(=O)C[O] + C[C]=S       394.3
C-H   [CH2]C(=O)COC(C)=S + [H]  403.8

**FC(F)(F)c1nc(Cc2ccccc2)co1**

bond  radicals formed                      bond dissociation enthalpy (kJ/mol)
C-H   FC(F)(F)c1nc([CH]c2ccccc2)co1 + [H]  349.0
C-C   [CH2]c1coc(C(F)(F)F)n1 + [c]1ccccc1  389.1
C-C   FC(F)(F)c1n[c]co1 + [CH2]c1ccccc1    420.2
C-C   F[C](F)F + [c]1nc(Cc2ccccc2)co1      464.2
C-H   FC(F)(F)c1nc(Cc2c[c]ccc2)co1 + [H]   472.0
C-H   FC(F)(F)c1nc(Cc2[c]cccc2)co1 + [H]   472.4
C-H   FC(F)(F)c1nc(Cc2cc[c]cc2)co1 + [H]   473.1
C-F   [F] + F[C](F)c1nc(Cc2ccccc2)co1      494.4
C-H   FC(F)(F)c1nc(Cc2ccccc2)[c]o1 + [H]   512.6

**CC(C)c1ccc2c([N+](=O)[O-])c[nH]c2c1**

bond  radicals formed                                bond dissociation enthalpy (kJ/mol)
C-C   [CH3] + C[CH]c1ccc2c([N+](=O)[O-])c[nH]c2c1    319.8
C-N   CC(C)c1ccc2[c]c[nH]c2c1 + O=[N+][O-]           340.9
C-H   C[C](C)c1ccc2c([N+](=O)[O-])c[nH]c2c1 + [H]    361.8
N-H   CC(C)c1ccc2c(c1)[N]C=C2[N+](=O)[O-] + [H]      393.0
C-C   C[CH]C + O=[N+]([O-])c1c[nH]c2c[c]ccc12        424.3
C-H   [CH2]C(C)c1ccc2c([N+](=O)[O-])c[nH]c2c1 + [H]  425.2
C-H   CC(C)c1[c]cc2c([N+](=O)[O-])c[nH]c2c1 + [H]    470.7
C-H   CC(C)c1[c]c2[nH]cc([N+](=O)[O-])c2cc1 + [H]    475.5
C-H   CC(C)c1c[c]c2c([N+](=O)[O-])c[nH]c2c1 + [H]    480.6
C-H   CC(C)c1ccc2c([N+](=O)[O-])[c][nH]c2c1 + [H]    510.0

**OCC(Cl)c1ccc(S)cn1**

bond  radicals formed               bond dissociation enthalpy (kJ/mol)
C-Cl  OC[CH]c1ccc(S)cn1 + [Cl]      304.4
C-C   [CH2]O + Sc1ccc([CH]Cl)nc1    317.9
S-H   OCC(Cl)c1ccc([S])cn1 + [H]    339.0
C-H   OC[C](Cl)c1ccc(S)cn1 + [H]    362.9
C-S   OCC(Cl)c1cc[c]cn1 + [SH]      370.0
C-H   O[CH]C(Cl)c1ccc(S)cn1 + [H]   401.1
C-O   [OH] + [CH2]C(Cl)c1ccc(S)cn1  403.1
C-C   OC[CH]Cl + Sc1cc[c]nc1        417.9
O-H   [O]CC(Cl)c1ccc(S)cn1 + [H]    450.4
C-H   OCC(Cl)c1ccc(S)[c]n1 + [H]    452.6
C-H   OCC(Cl)c1c[c]c(S)cn1 + [H]    471.7
C-H   OCC(Cl)c1[c]cc(S)cn1 + [H]    476.6

**CC(=O)NCC(=O)Nc1cccc(N(C)C)c1**

bond  radicals formed                          bond dissociation enthalpy (kJ/mol)
C-N   C[N]c1cccc(NC(=O)CNC(C)=O)c1 + [CH3]     292.1
C-C   [CH2]NC(C)=O + CN(C)c1cccc(N[C]=O)c1     348.4
C-H   CC(=O)N[CH]C(=O)Nc1cccc(N(C)C)c1 + [H]   359.9
C-N   CC(=O)NC[C]=O + CN(C)c1cccc([NH])c1      368.1
C-H   [CH2]N(C)c1cccc(NC(=O)CNC(C)=O)c1 + [H]  376.0
C-C   [CH3] + CN(C)c1cccc(NC(=O)CN[C]=O)c1     378.7
C-N   CC([NH])=O + [CH2]C(=O)Nc1cccc(N(C)C)c1  393.9
C-N   CC(=O)NCC(=O)Nc1c[c]ccc1 + C[N]C         396.9
C-N   C[C]=O + CN(C)c1cccc(NC(=O)C[NH])c1      402.1
N-H   CC(=O)NCC(=O)[N]c1cccc(N(C)C)c1 + [H]    407.4
C-H   [CH2]C(=O)NCC(=O)Nc1cccc(N(C)C)c1 + [H]  412.0
N-H   CC(=O)[N]CC(=O)Nc1cccc(N(C)C)c1 + [H]    453.5
C-H   CC(=O)NCC(=O)Nc1[c]c(N(C)C)ccc1 + [H]    465.7
C-H   CC(=O)NCC(=O)Nc1cc[c]c(N(C)C)c1 + [H]    468.0
C-H   CC(=O)NCC(=O)Nc1c[c]cc(N(C)C)c1 + [H]    469.8
C-N   CC(=O)NCC([NH])=O + CN(C)c1c[c]ccc1      473.3
C-H   CC(=O)NCC(=O)Nc1[c]ccc(N(C)C)c1 + [H]    480.3